## Enthalpies of isomers of C8H14O, calculated (isolated molecules, 298.15 K, ±0.4 kcal/mol)

isomer	enthalpy above the lowest of these (kcal/mol)
CC(C)(C)C#CCCO	18.5
CC(=O)[C@H](C)CC1CC1	0.8
CC(=O)C[C@H](C)C1CC1	0.0